Distorted molecules: calculated positions (Å) and forces (eV/Å, ±0.009); atoms in the order of the SMILES, hydrogens last

# CC/C(C)=C/c1ccc([N+](=O)[O-])cc1

Energy above the relaxed shape: 3.426 eV

atom x y z Fx Fy Fz
C1 3.102 -2.225 -1.817 0.242 5.242 0.843
C2 2.631 -1.750 -0.357 5.698 -4.194 0.388
C3 1.353 -1.290 -0.148 -5.108 4.318 0.014
C4 0.145 -2.067 -0.570 5.025 -5.102 -2.320
C5 1.118 -0.002 0.292 -0.245 0.840 -0.213
C6 -0.203 0.799 0.376 1.549 -1.768 1.831
C7 -0.343 1.503 1.604 1.955 0.367 -0.608
C8 -1.440 2.289 1.791 -2.462 -0.985 -2.021
C9 -2.535 2.204 0.844 1.851 -1.362 0.164
N10 -3.730 2.966 1.220 -2.347 -8.014 -15.744
O11 -4.730 2.889 0.298 2.865 0.054 2.429
O12 -3.798 3.533 2.126 -0.644 7.873 12.840
C13 -2.457 1.335 -0.317 -2.882 3.241 0.434
C14 -1.264 0.716 -0.525 1.158 -0.629 -0.321
H15 2.400 -2.828 -2.260 -1.306 -1.976 -0.857
H16 3.044 -1.229 -2.463 0.489 -1.965 1.058
H17 4.131 -2.580 -1.782 -0.363 -0.158 -0.107
H18 2.771 -2.748 0.254 -0.197 1.641 -0.715
H19 3.400 -1.045 0.045 -0.622 -0.526 -0.377
H20 0.340 -3.205 -0.255 -0.478 2.191 -0.429
H21 -0.716 -1.801 -0.189 -4.162 1.605 2.002
H22 0.049 -2.193 -1.680 0.129 0.448 0.754
H23 1.936 0.665 0.677 -0.436 -1.065 -0.545
H24 0.528 1.588 2.338 -1.367 -0.411 -1.158
H25 -1.571 2.818 2.678 -0.235 1.016 1.167
H26 -3.347 1.416 -1.085 1.998 -0.521 1.775
H27 -1.096 0.146 -1.418 -0.109 -0.159 -0.288

Bond to hydrogen, length, relaxed length, force on H away from its neighbour:
C1–H15 1.026 1.089 2.425
C1–H16 1.189 1.090 -2.246
C1–H17 1.089 1.089 -0.295
C2–H18 1.179 1.094 -1.784
C2–H19 1.118 1.090 -0.895
C4–H20 1.197 1.091 -2.274
C4–H21 0.978 1.087 4.879
C4–H22 1.121 1.091 -0.808
C5–H23 1.123 1.086 -1.136
C7–H24 1.142 1.081 -1.817
C8–H25 1.041 1.079 1.540
C13–H26 1.178 1.079 -2.702
C14–H27 1.073 1.080 0.307

# C#C/C=C\O[C@H](C=C)C(N)=O

Energy above the relaxed shape: 2.540 eV

atom x y z Fx Fy Fz
C1 1.693 0.276 3.368 -0.001 0.000 0.002
C2 1.663 -0.510 2.451 0.006 -0.001 -0.003
C3 1.637 -1.441 1.379 -0.013 0.011 -0.017
C4 0.801 -1.331 0.338 -0.015 -0.017 0.024
O5 -0.088 -0.316 0.255 -0.080 -0.040 -0.025
C6 -0.882 -0.287 -0.920 -1.633 -0.627 0.234
C7 -0.159 0.306 -2.096 -9.241 -3.554 0.222
C8 0.948 0.639 -1.781 9.101 5.716 -7.929
C9 -2.151 0.521 -0.649 0.128 -0.179 0.148
N10 -2.206 1.123 0.554 0.002 0.032 0.010
O11 -3.014 0.589 -1.501 -0.022 0.032 -0.089
H12 1.726 0.964 4.176 0.000 0.004 0.001
H13 2.317 -2.278 1.396 0.006 -0.013 0.007
H14 0.798 -2.044 -0.476 -0.004 -0.009 0.013
H15 -1.220 -1.301 -1.161 -0.035 -0.024 0.085
H16 -0.745 0.353 -3.003 0.449 0.196 -0.076
H17 1.549 1.192 -2.923 -1.359 -1.422 3.157
H18 1.668 0.736 -1.135 2.756 -0.127 4.235
H19 -1.461 1.006 1.217 -0.037 0.000 -0.015
H20 -3.013 1.675 0.774 -0.005 0.020 0.015

Bond to hydrogen, length, relaxed length, force on H away from its neighbour:
C1–H12 1.062 1.062 0.003
C3–H13 1.079 1.079 0.014
C4–H14 1.082 1.082 -0.004
C6–H15 1.096 1.096 0.014
C7–H16 1.081 1.081 -0.171
C8–H17 1.404 1.080 -3.710
C8–H18 0.972 1.080 4.843
N10–H19 1.004 1.004 -0.037
N10–H20 1.002 1.002 0.018

# COC(=O)/C=C/[S@](C)=O

Energy above the relaxed shape: 6.152 eV

atom x y z Fx Fy Fz
C1 -2.663 -1.174 1.880 -8.429 -0.964 -2.144
O2 -2.138 -0.108 1.200 3.537 -0.375 -3.353
C3 -1.111 -0.620 0.285 -4.481 -10.023 9.270
O4 -0.762 -1.806 0.495 -1.422 1.304 -0.833
C5 -0.354 0.150 -0.356 3.139 11.282 -5.099
C6 0.748 -0.104 -1.052 0.889 -1.666 -0.229
S7 1.470 1.238 -2.018 0.561 -1.411 0.938
C8 3.051 1.299 -0.995 -5.187 -13.291 -0.301
O9 0.664 2.382 -1.607 -0.090 1.229 -0.138
H10 -2.234 -1.671 2.711 0.824 0.456 0.877
H11 -3.154 -2.077 1.208 2.043 2.011 1.009
H12 -3.828 -0.639 1.967 3.005 -1.668 1.401
H13 -0.796 1.253 -0.232 1.548 -1.903 -1.015
H14 1.170 -1.156 -1.039 -0.454 1.450 -0.352
H15 2.678 1.467 -0.118 -1.239 1.084 5.338
H16 3.565 1.835 -1.461 7.958 8.820 -6.298
H17 3.685 0.072 -1.180 -2.201 3.662 0.931

Bond to hydrogen, length, relaxed length, force on H away from its neighbour:
C1–H10 1.059 1.086 0.808
C1–H11 1.228 1.087 -2.848
C1–H12 1.285 1.084 -3.324
C5–H13 1.195 1.081 -2.435
C6–H14 1.134 1.083 -1.519
C8–H15 0.968 1.088 5.503
C8–H16 0.877 1.087 13.405
C8–H17 1.393 1.088 -4.350

# O=C(O)N(Br)[N+](=O)[O-]

Energy above the relaxed shape: 0.072 eV

atom x y z Fx Fy Fz
O1 -0.324 0.489 2.225 -0.427 -0.393 1.184
C2 0.039 0.571 1.112 -0.128 -0.142 -0.715
O3 0.735 1.551 0.615 0.228 0.207 -0.596
N4 -0.332 -0.484 0.163 -0.464 -0.386 0.602
Br5 -1.328 -1.928 0.804 0.326 0.571 -0.046
N6 0.016 -0.563 -1.181 0.147 0.162 1.370
O7 0.691 0.359 -1.604 0.466 0.779 -0.748
O8 -0.335 -1.525 -1.770 -0.397 -1.005 -1.104
H9 0.839 1.368 -0.346 0.249 0.208 0.052

Bond to hydrogen, length, relaxed length, force on H away from its neighbour:
O3–H9 0.984 0.981 -0.063